Isomers, calculated (isolated molecules, 298.15 K, from a machine-learned potential, ±0.011 eV)

**C14H22N4O**

isomer: enthalpy above the lowest of these (eV)
- NN[C@@H]1C[C@H](OCc2ccccc2)[C@@H]2CCN[C@@H]2N1: 0.000
- NN[C@@H]1C[C@@H](OCc2ccccc2)[C@H]2CCN[C@H]2N1: 0.096
- NN[C@@H]1C[C@@H](OCc2ccccc2)[C@H]2CCN[C@@H]2N1: 0.099
- NN[C@@H]1C[C@@H](OCc2ccccc2)[C@@H]2CCN[C@H]2N1: 0.134

**C11H17N**

- C#CCCN(C)/C=C/C1CCC1: 0.000
- C#CCCN(C)/C=C\C1CCC1: 0.188